Enthalpies of homolysis (calculated, gas phase, 298.15 K, some bonds left out, machine-learned potential, ±0.5 kcal/mol)

N#CCOC(=O)CBr:

bond	radicals formed	enthalpy of homolysis (kcal/mol)
C-C	[C]#N + [CH2]OC(=O)CBr	113.9
C-O	N#CC[O] + O=[C]CBr	97.3
C-H	N#CCOC(=O)[CH]Br + [H]	92.8
C-H	N#C[CH]OC(=O)CBr + [H]	91.0
C-C	N#CCO[C]=O + [CH2]Br	90.6
C-O	[CH2]C#N + [O]C(=O)CBr	76.4
C-Br	[CH2]C(=O)OCC#N + [Br]	62.2

N#CCOC(=O)CC#N:

bond	radicals formed	enthalpy of homolysis (kcal/mol)
C-C	[C]#N + [CH2]OC(=O)CC#N	113.8
C-C	[CH2]C(=O)OCC#N + [C]#N	111.5
C-O	N#CC[O] + N#CC[C]=O	99.8
C-H	N#C[CH]OC(=O)CC#N + [H]	92.0
C-H	N#C[CH]C(=O)OCC#N + [H]	91.0
C-C	N#CCO[C]=O + [CH2]C#N	83.6
C-O	[CH2]C#N + N#CCC([O])=O	77.5

N#CCOC(=O)CC(=O)OO:

bond	radicals formed	enthalpy of homolysis (kcal/mol)
C-C	[C]#N + [CH2]OC(=O)CC(=O)OO	114.1
C-O	N#CC[O] + O=[C]CC(=O)OO	100.0
C-H	N#CCOC(=O)[CH]C(=O)OO + [H]	96.6
O-H	N#CCOC(=O)CC(=O)O[O] + [H]	96.3
C-H	N#C[CH]OC(=O)CC(=O)OO + [H]	91.5
C-C	N#CCO[C]=O + [CH2]C(=O)OO	87.6
C-O	N#CCOC(=O)C[C]=O + [O]O	81.3
C-O	[CH2]C#N + [O]C(=O)CC(=O)OO	78.0
O-O	N#CCOC(=O)CC([O])=O + [OH]	46.4